**Computed vibrations (gas phase, harmonic)**

CN(C)c1ccc(-c2ccccc2)cc1, C14H15N

Harmonic vibrations (cm^-1): 48, 51, 79, 92, 142, 176, 189, 237, 266, 283, 346, 412, 420, 426, 454, 479, 521, 553, 571, 626, 650, 700, 710, 733, 776, 792, 819, 836, 858, 929, 956, 970, 972, 988, 1003, 1013, 1019, 1042, 1064, 1086, 1101, 1132, 1151, 1158, 1172, 1198, 1201, 1221, 1262, 1300, 1323, 1330, 1357, 1360, 1379, 1441, 1457, 1484, 1485, 1497, 1504, 1518, 1528, 1536, 1571, 1604, 1629, 1652, 1666, 2981, 2986, 3090, 3091, 3134, 3142, 3175, 3177, 3180, 3182, 3190, 3196, 3207, 3221, 3222
Zero-point energy: 159.7 kcal/mol
Entropy at 298.15 K (vibrations below 60 cm^-1 counted as 60): 477.2 J/(mol K)
Rotational constants (GHz): 2.190, 0.260, 0.238

CN(C)c1ccc(Br)cc1, C8H10BrN

Harmonic vibrations (cm^-1): 67, 73, 160, 166, 203, 219, 264, 322, 341, 419, 458, 480, 516, 598, 641, 710, 770, 811, 824, 944, 964, 970, 1017, 1086, 1108, 1134, 1143, 1158, 1197, 1216, 1263, 1324, 1349, 1379, 1440, 1456, 1485, 1497, 1503, 1518, 1536, 1544, 1611, 1649, 2984, 2990, 3089, 3090, 3136, 3145, 3203, 3204, 3226, 3228
Zero-point energy: 102.7 kcal/mol
Entropy at 298.15 K (vibrations below 60 cm^-1 counted as 60): 418.7 J/(mol K)
Rotational constants (GHz): 3.506, 0.374, 0.340

CN(C)c1ccc(C=O)cc1, C9H11NO

Harmonic vibrations (cm^-1): 68, 78, 124, 158, 161, 202, 232, 291, 331, 358, 431, 471, 491, 522, 605, 646, 730, 742, 820, 833, 853, 956, 971, 989, 1022, 1024, 1089, 1139, 1145, 1151, 1194, 1200, 1259, 1276, 1344, 1367, 1396, 1420, 1449, 1469, 1488, 1496, 1504, 1521, 1538, 1571, 1611, 1656, 1743, 2916, 2997, 3002, 3084, 3089, 3140, 3150, 3170, 3198, 3226, 3227
Zero-point energy: 114.8 kcal/mol
Entropy at 298.15 K (vibrations below 60 cm^-1 counted as 60): 422.9 J/(mol K)
Rotational constants (GHz): 3.266, 0.581, 0.497

CN(C)c1ccc(Oc2ccccc2)cc1, C14H15NO

Harmonic vibrations (cm^-1): 12, 39, 43, 67, 124, 178, 181, 210, 235, 275, 284, 384, 397, 419, 427, 439, 488, 507, 512, 548, 604, 621, 650, 702, 711, 747, 764, 801, 811, 837, 850, 884, 905, 947, 962, 970, 979, 996, 1016, 1028, 1045, 1085, 1100, 1133, 1134, 1158, 1169, 1186, 1189, 1198, 1240, 1263, 1281, 1322, 1328, 1349, 1355, 1377, 1444, 1460, 1485, 1490, 1496, 1503, 1518, 1527, 1537, 1559, 1623, 1638, 1647, 1666, 2979, 2985, 3088, 3090, 3135, 3144, 3182, 3189, 3195, 3198, 3203, 3209, 3213, 3224, 3226
Zero-point energy: 162.0 kcal/mol
Entropy at 298.15 K (vibrations below 60 cm^-1 counted as 60): 497.8 J/(mol K)
Rotational constants (GHz): 1.557, 0.229, 0.224

CN(C)c1ccc(P(C)C)cc1, C10H16NP

Harmonic vibrations (cm^-1): 34, 61, 77, 134, 137, 168, 193, 202, 208, 235, 250, 284, 317, 366, 374, 418, 471, 483, 534, 615, 645, 692, 721, 730, 781, 819, 823, 832, 886, 916, 957, 966, 970, 978, 1024, 1086, 1130, 1135, 1148, 1158, 1201, 1223, 1265, 1314, 1319, 1328, 1357, 1382, 1438, 1456, 1465, 1468, 1477, 1479, 1486, 1496, 1503, 1518, 1536, 1552, 1597, 1650, 2984, 2990, 3026, 3028, 3088, 3089, 3112, 3112, 3128, 3128, 3136, 3145, 3164, 3172, 3217, 3221
Zero-point energy: 150.4 kcal/mol
Entropy at 298.15 K (vibrations below 60 cm^-1 counted as 60): 484.1 J/(mol K)
Rotational constants (GHz): 2.170, 0.373, 0.349

CN(C)c1ccc([S@@](C)=O)cc1, C9H13NOS

Harmonic vibrations (cm^-1): 36, 64, 74, 133, 143, 169, 199, 234, 256, 264, 304, 345, 388, 418, 438, 475, 504, 531, 618, 641, 692, 724, 779, 818, 834, 949, 952, 969, 972, 986, 1021, 1087, 1099, 1124, 1136, 1144, 1157, 1197, 1217, 1268, 1326, 1333, 1355, 1385, 1442, 1452, 1458, 1468, 1486, 1497, 1503, 1519, 1536, 1551, 1610, 1650, 2988, 2994, 3041, 3088, 3090, 3138, 3147, 3151, 3154, 3169, 3193, 3226, 3226
Zero-point energy: 129.4 kcal/mol
Entropy at 298.15 K (vibrations below 60 cm^-1 counted as 60): 467.2 J/(mol K)
Rotational constants (GHz): 2.335, 0.388, 0.353